Geometry, calculated (isolated molecules, Å, at the energy minimum)

25
C12H12O
O -3.3083 -1.2060 -0.2037
C -1.3445 0.1869 -0.1744
H 2.6900 -2.9937 0.8074
H -3.2076 0.5182 0.7952
C 1.8631 0.7505 1.2117
C -3.4637 0.9457 -1.2290
C 2.7510 -1.2968 2.1209
H 1.2305 0.4559 -2.0716
C 1.5674 0.1114 0.0085
C 2.4584 -1.9445 0.9257
C 1.8701 -1.2431 -0.1214
H -3.0013 -1.5848 -1.0315
H -0.8796 -0.3800 0.6238
H 2.6800 0.5660 3.1858
C 2.4517 0.0541 2.2616
H -1.1053 1.3838 -1.8626
C 0.8998 0.8590 -1.1108
C -2.8489 0.1422 -0.1639
H 3.2113 -1.8392 2.9343
H 1.6436 -1.7507 -1.0503
H 1.6316 1.8020 1.3245
H -4.4325 2.1488 -2.8881
C -3.9737 1.5839 -2.1152
H 1.2213 1.9036 -1.0989
C -0.6046 0.8271 -1.0779

Structure: C#C[C@@H](O)/C=C/Cc1ccccc1

12
C5H5ClO
H -0.3838 1.8012 -0.1078
C -1.5352 -1.3832 1.5505
H 0.6785 -1.0121 -0.7172
H 1.9462 2.3320 0.2943
C 0.3567 1.0147 -0.1668
H -2.0831 -1.7969 2.3603
Cl 2.9271 0.1955 0.0116
H -1.4692 -1.0226 -1.7717
C 1.6268 1.3302 0.0570
O -0.9906 -0.1999 -1.6454
C -0.9116 -0.9092 0.6344
C -0.1618 -0.3498 -0.4992

Structure: C#C[C@@H](O)/C=C\Cl

20
C7H11NO
H -2.1556 0.1827 0.5934
H 0.5299 -1.6121 -0.1958
H 0.9346 1.0266 -0.6864
C -1.0958 0.3512 0.4055
N -0.6124 0.0003 -0.8923
H 3.1507 -1.8036 2.4104
H 0.1670 -1.6364 -1.9292
C 1.9517 -0.0204 1.6868
H 1.4018 1.9798 1.8645
C -1.6013 0.3102 -1.9159
H -0.7411 1.0063 2.3452
H -2.5309 -0.2561 -1.7688
O 1.5235 1.5252 -0.0898
H -1.1957 0.0629 -2.8946
C -0.2353 -1.4141 -0.9423
C 2.5820 -0.9729 2.0737
H -1.0945 -2.0710 -0.7565
C 1.1628 1.1366 1.2141
C -0.3107 0.8319 1.3684
H -1.8307 1.3729 -1.8907

Structure: C#C[C@@H](O)/C=C\N(C)C

19
C7H9NO2
H -1.4356 -1.1928 1.7891
H -5.0820 -1.1281 -0.3087
C -0.5703 -0.8989 -0.1186
C -4.0727 -1.2568 -0.0053
H 3.0646 1.7455 -1.8276
H 2.4746 3.2949 -1.2089
H 3.8806 2.5414 -0.4630
C 2.9208 2.3417 -0.9290
H -0.5827 -1.1856 -1.1633
C 0.2695 0.0242 0.3496
C -1.5373 -1.5997 0.7783
C -2.9260 -1.3954 0.3396
O 2.0179 1.9708 1.2560
H -1.9650 -3.4691 1.1196
H 0.2971 0.3164 1.3893
H 1.2417 0.4984 -1.4159
O -1.2095 -2.9875 0.7741
N 1.1895 0.7094 -0.4355
C 2.0249 1.6712 0.0803

Structure: C#C[C@@H](O)/C=C/NC(C)=O

16
C6H8OS
C 1.6249 -2.4079 -1.4541
O -2.4001 0.6432 1.2319
H 0.6400 3.6789 2.3861
C -0.8301 0.5356 -0.5077
C 0.1737 2.8136 1.9849
H -2.5308 0.9163 2.1426
H 0.1707 -0.2134 -2.1943
S 1.3690 -1.0702 -0.2734
H -0.5335 -0.2450 1.4398
C 0.1110 -0.1933 -1.1129
H 1.8789 -2.0055 -2.4321
H 2.4608 -2.9967 -1.0857
C -0.3502 1.8333 1.5182
H -1.5266 1.1173 -1.0967
H 0.7425 -3.0376 -1.5236
C -1.0002 0.6313 0.9771

Structure: C#C[C@@H](O)/C=C\SC